Bond dissociation enthalpies of COCC(C)O (calculated, gas phase, 298.15 K, ±0.018 eV):

| bond | radicals formed | bond dissociation enthalpy (eV) |
| --- | --- | --- |
| C-O | [CH3] + CC(O)C[O] | 3.648 |
| C-C | [CH2]OC + C[CH]O | 3.694 |
| C-C | COC[CH]O + [CH3] | 3.796 |
| C-O | C[O] + [CH2]C(C)O | 3.820 |
| C-H | COC[C](C)O + [H] | 4.080 |
| C-H | CO[CH]C(C)O + [H] | 4.181 |
| C-H | [CH2]OCC(C)O + [H] | 4.190 |
| C-O | C[CH]COC + [OH] | 4.249 |
| C-H | [CH2]C(O)COC + [H] | 4.457 |
| O-H | COCC(C)[O] + [H] | 4.659 |